**Isomers (computed, gas phase, 298.15 K)**

C12H23N (±1 kJ/mol)

| isomer | relative enthalpy (kJ/mol) |
| --- | --- |
| CN(C)[C@H]1CC[C@H]2CCCC[C@H]2C1 | 34.2 |
| CN(C)[C@H]1CC[C@H]2CCCC[C@@H]2C1 | 0.6 |
| CN(C)[C@H]1CC[C@@H]2CCCC[C@@H]2C1 | 12.8 |
| CN(C)[C@H]1CC[C@@H]2CCCC[C@H]2C1 | 0.0 |

C15H29N2OPS3 (±1.3 kJ/mol)

| isomer | relative enthalpy (kJ/mol) |
| --- | --- |
| CP(C)[C@H]1C[C@H](/C=C/N(CO)NC(C)(C)C)[C@H]2SCS[C@H]2S1 | 2.2 |
| CP(C)[C@H]1C[C@H](/C=C/N(CO)NC(C)(C)C)[C@@H]2SCS[C@@H]2S1 | 0.0 |
| CP(C)[C@H]1C[C@H](/C=C\N(CO)NC(C)(C)C)[C@@H]2SCS[C@H]2S1 | 13.9 |
| CP(C)[C@H]1C[C@H](/C=C\N(CO)NC(C)(C)C)[C@H]2SCS[C@@H]2S1 | 10.4 |

C14H17N5O4 (±1.4 kJ/mol)

| isomer | relative enthalpy (kJ/mol) |
| --- | --- |
| CCO[C@H]1C[C@H](C(=O)[C@H](OC)Oc2cnncn2)c2n[nH]cc21 | 0.0 |
| CCO[C@H]1C[C@@H](C(=O)[C@H](OC)Oc2cnncn2)c2n[nH]cc21 | 5.4 |
| CCO[C@H]1C[C@H](C(=O)[C@@H](OC)Oc2cnncn2)c2n[nH]cc21 | 3.1 |
| CCO[C@H]1C[C@@H](C(=O)[C@@H](OC)Oc2cnncn2)c2n[nH]cc21 | 5.6 |

C9H21N3 (±0.9 kJ/mol)

| isomer | relative enthalpy (kJ/mol) |
| --- | --- |
| CN[C@H]1CC[C@H](CN)[C@H]1N(C)C | 0.0 |
| CN[C@H]1CC[C@H](CN)[C@@H]1N(C)C | 8.4 |
| CN[C@H]1CC[C@@H](CN)[C@H]1N(C)C | 7.4 |
| CN[C@H]1CC[C@@H](CN)[C@@H]1N(C)C | 4.6 |

C10H12N2O2S (±3 kJ/mol)

| isomer | relative enthalpy (kJ/mol) |
| --- | --- |
| CC(=O)N[C@H](S)NC(=O)c1ccccc1 | 10.9 |
| CSc1cccc(C(=O)NCC(N)=O)c1 | 0.0 |
| CCCNS(=O)(=O)c1cccc(C#N)c1 | 153.7 |
| CS(=O)(=O)c1ccc2c(CN)c[nH]c2c1 | 119.3 |

C6H12N2O2 (±0.8 kJ/mol)

| isomer | relative enthalpy (kJ/mol) |
| --- | --- |
| CC(C)(C)/C=N/C[N+](=O)[O-] | 0.0 |
| CC(C)(C)/C=N\C[N+](=O)[O-] | 33.4 |

C16H17N5S2 (±1.4 kJ/mol)

| isomer | relative enthalpy (kJ/mol) |
| --- | --- |
| CS[C@H](C[C@@H](c1cccnc1)n1ncnn1)Sc1ccccc1 | 1.1 |
| CS[C@H](C[C@H](c1cccnc1)n1ncnn1)Sc1ccccc1 | 0.0 |

C16H25ClN4O2S (±4 kJ/mol)

| isomer | relative enthalpy (kJ/mol) |
| --- | --- |
| CC(C)N1CSC[C@]1(/C=C/C(C)(C)CCO)Oc1nncc(Cl)n1 | 0.0 |
| CC(C)[C@]1(Sc2noc(Cl)n2)CC[C@H]2[C@H]1[C@@H](CN)CC[C@@H]2/C=N\O | 64.0 |